Reaction energies (calculated, gas phase, 298.15 K, from a machine-learned potential, ±1.8 kJ/mol)

reaction	type	reaction enthalpy (kJ/mol)	ΔG (kJ/mol)
O=CC(O)Cl + hydrogen, [H][H] = OCC(O)Cl	hydrogenation of the C=O bond	-90	-53
O=CC(O)Cl + methane, C = acetaldehyde, CC=O + OCCl	exchange of groups with methane	18	8
O=CC(O)Cl + hydroxylamine, NO = ON=CC(O)Cl + water, O	oxime formation	-52	-47
O=CC(O)Cl + water, O = O=CC(O)O + hydrogen chloride, Cl	exchange of chlorine for hydroxyl	4	5